## Computed conformers of CS(=O)(=O)c1c(/C=N/O)c(C(F)F)cc2ccccc12 (isolated molecules, atoms numbered as in the SMILES, hydrogens last, ±0.4 kJ/mol)

| conformer | shape | energy above the lowest (kJ/mol) |
| --- | --- | --- |
| 1 | C1-S2-C5-C6 -88°; C5-C6-C7-N8 98°; C7-N8-O9-H25 180°; C6-C10-C11-F12 -62° | 0.0 |
| 2 | C1-S2-C5-C6 -86°; C5-C6-C7-N8 98°; C7-N8-O9-H25 -179°; C6-C10-C11-F12 -151° | 4.6 |